Tautomeric equilibria, calculated (isolated molecules, 298.15 K, ±0.3 to 0.7 kcal/mol):

{"tautomer_a": "NC(O)=C1CC(NO)OCO1", "tautomer_b": "NC(=O)C1CC(NO)OCO1", "delta_h_a_to_b_kcal_per_mol": -24.5, "delta_g_a_to_b_kcal_per_mol": -24.6}
{"tautomer_a": "N=C(O)C1CC(NO)OCO1", "tautomer_b": "NC(=O)C1CC(NO)OCO1", "delta_h_a_to_b_kcal_per_mol": -13.1, "delta_g_a_to_b_kcal_per_mol": -13.2}
{"tautomer_a": "S=C1CC=CC=C1C1CC1", "tautomer_b": "Sc1ccccc1C1CC1", "delta_h_a_to_b_kcal_per_mol": -25.6, "delta_g_a_to_b_kcal_per_mol": -25.2}
{"tautomer_a": "C=C(O)CCC(=NC)S(C)(=O)=O", "tautomer_b": "CN=C(CCC(C)=O)S(C)(=O)=O", "delta_h_a_to_b_kcal_per_mol": -13.0, "delta_g_a_to_b_kcal_per_mol": -13.4}
{"tautomer_a": "CN=C(CC=C(C)O)S(C)(=O)=O", "tautomer_b": "CN=C(CCC(C)=O)S(C)(=O)=O", "delta_h_a_to_b_kcal_per_mol": -8.9, "delta_g_a_to_b_kcal_per_mol": -9.5}
{"tautomer_a": "COC(=O)C1=C2N=C(S)C=C2C=CC1", "tautomer_b": "COC(=O)c1cccc2cc(S)[nH]c12", "delta_h_a_to_b_kcal_per_mol": -33.4, "delta_g_a_to_b_kcal_per_mol": -33.1}
{"tautomer_a": "COC(=O)C1C=CC=C2CC(=S)N=C21", "tautomer_b": "COC(=O)c1cccc2cc(S)[nH]c12", "delta_h_a_to_b_kcal_per_mol": -41.2, "delta_g_a_to_b_kcal_per_mol": -40.8}
{"tautomer_a": "COC(=O)c1cccc2c1N=C(S)C2", "tautomer_b": "COC(=O)c1cccc2cc(S)[nH]c12", "delta_h_a_to_b_kcal_per_mol": -12.7, "delta_g_a_to_b_kcal_per_mol": -12.8}
{"tautomer_a": "CS(=O)(=O)C(O)=C(O)OCN", "tautomer_b": "CS(=O)(=O)C(O)C(=O)OCN", "delta_h_a_to_b_kcal_per_mol": -20.5, "delta_g_a_to_b_kcal_per_mol": -20.7}
{"tautomer_a": "CS(=O)(=O)C(=O)C(O)OCN", "tautomer_b": "CS(=O)(=O)C(O)C(=O)OCN", "delta_h_a_to_b_kcal_per_mol": -20.9, "delta_g_a_to_b_kcal_per_mol": -20.4}
{"tautomer_a": "COc1cnc(OC)[nH]1", "tautomer_b": "COc1c[nH]c(OC)n1", "delta_h_a_to_b_kcal_per_mol": -2.2, "delta_g_a_to_b_kcal_per_mol": -2.5}
{"tautomer_a": "CSc1cc(C(=O)O)n[nH]1", "tautomer_b": "CSc1cc(C(=O)O)[nH]n1", "delta_h_a_to_b_kcal_per_mol": -2.1, "delta_g_a_to_b_kcal_per_mol": -2.2}
{"tautomer_a": "CSC1=CC(C(=O)O)N=N1", "tautomer_b": "CSc1cc(C(=O)O)[nH]n1", "delta_h_a_to_b_kcal_per_mol": -32.4, "delta_g_a_to_b_kcal_per_mol": -31.8}
{"tautomer_a": "CSC1=CC(=C(O)O)N=N1", "tautomer_b": "CSc1cc(C(=O)O)[nH]n1", "delta_h_a_to_b_kcal_per_mol": -31.7, "delta_g_a_to_b_kcal_per_mol": -31.8}
{"tautomer_a": "CCOC1=CC(C(=O)OC)C(=NC)C(NO)=C1", "tautomer_b": "CCOc1cc(NO)c(NC)c(C(=O)OC)c1", "delta_h_a_to_b_kcal_per_mol": -26.8, "delta_g_a_to_b_kcal_per_mol": -26.5}
{"tautomer_a": "CCCNS(=O)(=O)C=CO", "tautomer_b": "CCCNS(=O)(=O)CC=O", "delta_h_a_to_b_kcal_per_mol": -2.0, "delta_g_a_to_b_kcal_per_mol": -2.9}
{"tautomer_a": "C=CC=CC(O)=S", "tautomer_b": "C=CC=CC(=O)S", "delta_h_a_to_b_kcal_per_mol": -2.4, "delta_g_a_to_b_kcal_per_mol": -2.9}
{"tautomer_a": "N=C(O)CC(CN)CCCN", "tautomer_b": "NCCCC(CN)CC(N)=O", "delta_h_a_to_b_kcal_per_mol": -13.1, "delta_g_a_to_b_kcal_per_mol": -14.2}
{"tautomer_a": "NCCCC(C=C(N)O)CN", "tautomer_b": "NCCCC(CN)CC(N)=O", "delta_h_a_to_b_kcal_per_mol": -20.9, "delta_g_a_to_b_kcal_per_mol": -21.1}
{"tautomer_a": "CN(CC(=O)O)C(O)=CC(F)(F)F", "tautomer_b": "CN(CC(=O)O)C(=O)CC(F)(F)F", "delta_h_a_to_b_kcal_per_mol": -18.9, "delta_g_a_to_b_kcal_per_mol": -19.4}
{"tautomer_a": "CN(C=C(O)O)C(O)=CC(F)(F)F", "tautomer_b": "CN(CC(=O)O)C(=O)CC(F)(F)F", "delta_h_a_to_b_kcal_per_mol": -41.2, "delta_g_a_to_b_kcal_per_mol": -41.3}
{"tautomer_a": "CN(C=C(O)O)C(=O)CC(F)(F)F", "tautomer_b": "CN(CC(=O)O)C(=O)CC(F)(F)F", "delta_h_a_to_b_kcal_per_mol": -19.9, "delta_g_a_to_b_kcal_per_mol": -21.0}